**Computed bond dissociation enthalpies (gas phase, 298.15 K, ±2 kJ/mol)**

CC(=O)Nc1ccccc1C#N

bond: radicals formed, bond dissociation enthalpy (kJ/mol)
C-N: C[C]=O + N#Cc1ccccc1[NH], 355
C-C: [CH3] + N#Cc1ccccc1N[C]=O, 374
C-H: [CH2]C(=O)Nc1ccccc1C#N + [H], 410
N-H: CC(=O)[N]c1ccccc1C#N + [H], 419
C-H: CC(=O)Nc1c[c]ccc1C#N + [H], 472
C-N: CC([NH])=O + N#Cc1[c]cccc1, 474
C-H: CC(=O)Nc1[c]cccc1C#N + [H], 475
C-H: CC(=O)Nc1cc[c]cc1C#N + [H], 478
C-H: CC(=O)Nc1ccc[c]c1C#N + [H], 479
C-C: CC(=O)Nc1[c]cccc1 + [C]#N, 568

CC(C)(C)CS(=O)(=O)NCC1CC1

C-S: [CH2]C(C)(C)C + O=[S](=O)NCC1CC1, 309
N-S: CC(C)(C)C[S](=O)=O + [NH]CC1CC1, 311
C-C: [CH3] + C[C](C)CS(=O)(=O)NCC1CC1, 355
C-N: CC(C)(C)CS([NH])(=O)=O + [CH2]C1CC1, 363
C-C: C[C](C)C + [CH2]S(=O)(=O)NCC1CC1, 371
C-H: CC(C)(C)CS(=O)(=O)N[CH]C1CC1 + [H], 394
C-C: [CH2]NS(=O)(=O)CC(C)(C)C + [CH]1CC1, 398
C-H: CC(C)(C)[CH]S(=O)(=O)NCC1CC1 + [H], 419
N-H: CC(C)(C)CS(=O)(=O)[N]CC1CC1 + [H], 422
C-H: [CH2]C(C)(C)CS(=O)(=O)NCC1CC1 + [H], 430
C-H: CC(C)(C)CS(=O)(=O)NC[C]1CC1 + [H], 450
C-H: CC(C)(C)CS(=O)(=O)NCC1[CH]C1 + [H], 456

NNc1cccc2cc(SC3CCC4SCCC4C3)nnc12

N-N: [NH2] + [NH]c1cccc2cc(SC3CCC4SCCC4C3)nnc12, 224
C-S: NNc1cccc2cc([S])nnc12 + [CH]1CCC2SCCC2C1, 304
N-H: N[N]c1cccc2cc(SC3CCC4SCCC4C3)nnc12 + [H], 308
N-H: [NH]Nc1cccc2cc(SC3CCC4SCCC4C3)nnc12 + [H], 335
C-S: NNc1cccc2c[c]nnc12 + [S]C1CCC2SCCC2C1, 369
C-N: [NH]N + [c]1cccc2cc(SC3CCC4SCCC4C3)nnc12, 378
C-H: NNc1cccc2cc(SC3CC[C]4SCCC4C3)nnc12 + [H], 380
C-H: NNc1cccc2cc(SC3CCC4S[CH]CC4C3)nnc12 + [H], 381
C-H: NNc1cccc2cc(S[C]3CCC4SCCC4C3)nnc12 + [H], 395
C-H: NNc1cccc2cc(SC3CCC4SCC[C]4C3)nnc12 + [H], 408
C-H: NNc1cccc2cc(SC3[CH]C4CCSC4CC3)nnc12 + [H], 408
C-H: NNc1cccc2cc(SC3C[CH]C4SCCC4C3)nnc12 + [H], 408
C-H: NNc1cccc2cc(SC3CCC4SC[CH]C4C3)nnc12 + [H], 414
C-H: NNc1cccc2cc(SC3[CH]CC4SCCC4C3)nnc12 + [H], 415
C-H: NNc1c[c]cc2cc(SC3CCC4SCCC4C3)nnc12 + [H], 469
C-H: NNc1cccc2[c]c(SC3CCC4SCCC4C3)nnc12 + [H], 469
C-H: NNc1[c]ccc2cc(SC3CCC4SCCC4C3)nnc12 + [H], 475
C-H: NNc1cc[c]c2cc(SC3CCC4SCCC4C3)nnc12 + [H], 479